Calculated bond dissociation enthalpies (gas phase, 298.15 K, some bonds left out, ±0.4 kcal/mol):

**CS(=O)(=O)c1conn1**

{"bond": "C-H", "radicals_formed": "[CH2]S(=O)(=O)c1conn1 + [H]", "bond_dissociation_enthalpy_kcal_per_mol": 104.8}
{"bond": "C-S", "radicals_formed": "C[S](=O)=O + [c]1conn1", "bond_dissociation_enthalpy_kcal_per_mol": 86.2}
{"bond": "C-S", "radicals_formed": "[CH3] + O=[S](=O)c1conn1", "bond_dissociation_enthalpy_kcal_per_mol": 74.9}

**[SiH3]CC=S**

{"bond": "Si-H", "radicals_formed": "[SiH2]CC=S + [H]", "bond_dissociation_enthalpy_kcal_per_mol": 92.8}
{"bond": "C-H", "radicals_formed": "[SiH3]C[C]=S + [H]", "bond_dissociation_enthalpy_kcal_per_mol": 90.6}
{"bond": "C-C", "radicals_formed": "[CH2][SiH3] + [CH]=S", "bond_dissociation_enthalpy_kcal_per_mol": 84.5}
{"bond": "C-H", "radicals_formed": "[SiH3][CH]C=S + [H]", "bond_dissociation_enthalpy_kcal_per_mol": 82.7}
{"bond": "C-Si", "radicals_formed": "[SiH3] + [CH2]C=S", "bond_dissociation_enthalpy_kcal_per_mol": 68.5}

**CSC1CNC1=O**

{"bond": "C-H", "radicals_formed": "CSC1[CH]NC1=O + [H]", "bond_dissociation_enthalpy_kcal_per_mol": 97.9}
{"bond": "C-H", "radicals_formed": "[CH2]SC1CNC1=O + [H]", "bond_dissociation_enthalpy_kcal_per_mol": 94.6}
{"bond": "C-H", "radicals_formed": "CS[C]1CNC1=O + [H]", "bond_dissociation_enthalpy_kcal_per_mol": 89.6}
{"bond": "C-S", "radicals_formed": "[CH3] + O=C1NCC1[S]", "bond_dissociation_enthalpy_kcal_per_mol": 74.5}
{"bond": "C-S", "radicals_formed": "C[S] + O=C1[CH]CN1", "bond_dissociation_enthalpy_kcal_per_mol": 73.7}